Calculated positions (Å) and forces (eV/Å, ±0.009), one bond to hydrogen stretched or pressed. Atoms in the order of the SMILES, hydrogens last

| molecule | bond | relaxed length (Å) | length (Å) | force on H, away from its neighbour (eV/Å) | energy above the relaxed shape (eV) |
| --- | --- | --- | --- | --- | --- |
| C=C[C@@H](Br)N/C=C/Cc1ccccc1 | N5–H19 | 1.010 | 0.930 | 4.641 | 0.172 |
| NC(=O)[C@@H](O)/C=C/C(=O)C(F)F | N1–H14 | 1.003 | 1.304 | -5.838 | 1.188 |

**C=C[C@@H](Br)N/C=C/Cc1ccccc1**

C1: at (-3.077, 3.011, 2.903); force (0.002, 0.004, 0.020)
C2: at (-3.493, 2.375, 1.810); force (-0.016, -0.006, -0.035)
C3: at (-2.791, 1.212, 1.203); force (-0.044, -0.063, 0.023)
Br4: at (-2.707, 1.613, -0.817); force (0.004, 0.001, 0.009)
N5: at (-1.530, 0.942, 1.734); force (-2.628, -3.623, -0.283)
C6: at (-0.870, -0.213, 1.291); force (-0.074, -0.059, 0.027)
C7: at (0.443, -0.306, 1.083); force (-0.007, 0.028, -0.001)
C8: at (1.108, -1.557, 0.602); force (-0.007, -0.013, -0.036)
C9: at (1.704, -1.397, -0.781); force (-0.023, 0.005, 0.019)
C10: at (0.965, -0.801, -1.804); force (-0.003, -0.002, -0.029)
C11: at (1.499, -0.676, -3.081); force (-0.009, 0.015, 0.008)
C12: at (2.783, -1.139, -3.352); force (-0.004, 0.002, -0.002)
C13: at (3.528, -1.729, -2.338); force (0.009, 0.002, -0.010)
C14: at (2.989, -1.856, -1.062); force (0.002, -0.002, 0.029)
H15: at (-2.191, 2.706, 3.441); force (0.009, 0.000, -0.002)
H16: at (-3.636, 3.849, 3.292); force (0.000, 0.005, 0.006)
H17: at (-4.394, 2.684, 1.299); force (0.008, -0.003, 0.010)
H18: at (-3.401, 0.314, 1.186); force (-0.020, -0.003, -0.011)
H19: at (-0.981, 1.692, 1.767); force (2.743, 3.737, 0.242)
H20: at (-1.525, -1.063, 1.140); force (0.021, -0.010, -0.005)
H21: at (1.067, 0.573, 1.208); force (0.003, -0.004, 0.006)
H22: at (1.899, -1.859, 1.291); force (0.011, -0.001, 0.012)
H23: at (0.376, -2.368, 0.590); force (0.003, 0.007, 0.006)
H24: at (-0.029, -0.424, -1.596); force (0.012, -0.001, 0.002)
H25: at (0.915, -0.210, -3.863); force (0.009, -0.010, 0.009)
H26: at (3.201, -1.035, -4.344); force (-0.002, -0.003, -0.001)
H27: at (4.528, -2.087, -2.537); force (0.004, -0.003, -0.003)
H28: at (3.573, -2.314, -0.274); force (-0.002, -0.001, -0.005)

**NC(=O)[C@@H](O)/C=C/C(=O)C(F)F**

N1: at (1.496, 1.075, 1.795); force (3.112, 3.469, 2.397)
C2: at (0.327, 0.768, 2.390); force (0.312, 0.400, 0.236)
O3: at (-0.030, 1.213, 3.465); force (-0.094, -0.047, 0.032)
C4: at (-0.567, -0.251, 1.663); force (0.028, -0.084, -0.096)
O5: at (-1.790, -0.326, 2.334); force (0.020, 0.014, 0.002)
C6: at (-0.783, 0.132, 0.234); force (0.001, -0.006, 0.011)
C7: at (-0.212, -0.502, -0.795); force (0.000, 0.000, -0.004)
C8: at (-0.433, -0.044, -2.183); force (0.002, 0.015, 0.007)
O9: at (-1.139, 0.885, -2.502); force (0.002, -0.005, -0.006)
C10: at (0.321, -0.813, -3.265); force (-0.007, 0.007, 0.004)
F11: at (0.019, -2.130, -3.178); force (-0.001, -0.011, -0.003)
F12: at (1.653, -0.688, -3.035); force (0.001, 0.000, -0.005)
H13: at (1.681, 0.791, 0.851); force (0.180, 0.130, -0.070)
H14: at (2.273, 1.954, 2.364); force (-3.549, -3.895, -2.515)
H15: at (-0.042, -1.213, 1.705); force (-0.016, 0.008, -0.002)
H16: at (-1.666, 0.191, 3.145); force (0.004, 0.008, 0.007)
H17: at (-1.434, 0.979, 0.050); force (0.000, 0.004, -0.002)
H18: at (0.418, -1.370, -0.646); force (0.003, -0.008, 0.003)
H19: at (0.087, -0.447, -4.261); force (0.002, 0.001, 0.001)